# Dissociation curves, computed (gas phase, molecules kept rigid in the shapes that they have in contact, zero with the same shapes far apart, ±0.1 kcal/mol)

## CO[SiH2]N(C)C and acetic acid (CC(=O)O), N···H

distance (Å): energy (kcal/mol)
1.38: -3.7
1.58: -10.8
1.78: -12.3
1.98: -11.5
2.18: -9.9
2.48: -7.3
2.78: -5.2
3.28: -2.8
3.78: -1.6
4.78: -0.5
5.78: -0.2
7.78: 0.0

## hydrosulfide ([SH-]) and ethylene glycol (OCCO), S···H

1.70: -15.9
1.90: -22.0
2.10: -23.4
2.30: -22.6
2.50: -20.9
2.80: -17.8
3.10: -14.9
3.60: -11.1
4.10: -8.4
5.10: -5.1
6.10: -3.4
8.10: -1.9

## acetaldehyde (CC=O) and dimethyl ether (COC), C···O

2.42: -2.1
2.62: -4.3
2.82: -4.8
3.02: -4.5
3.22: -3.9
3.52: -3.0
3.82: -2.3
4.32: -1.4
4.82: -0.9
5.82: -0.4
6.82: -0.2
8.82: -0.1

## COC[N+](=O)[O-] and dimethyl ether (COC), N···O

2.41: -2.7
2.61: -5.7
2.81: -6.3
3.01: -6.0
3.21: -5.2
3.51: -4.1
3.81: -3.1
4.31: -1.9
4.81: -1.2
5.81: -0.6
6.81: -0.3
8.81: -0.1

## CC(=O)CCl and fluorobenzene (Fc1ccccc1), C···C

2.96: -2.2
3.16: -4.1
3.36: -4.5
3.56: -4.2
3.76: -3.7
4.06: -2.9
4.36: -2.2
4.86: -1.3
5.36: -0.8
6.36: -0.4
7.36: -0.2
9.36: -0.1

## chloride ([Cl-]) and water (O), Cl···H

1.74: -9.5
1.94: -14.3
2.14: -15.4
2.34: -14.8
2.54: -13.6
2.84: -11.5
3.14: -9.6
3.64: -7.1
4.14: -5.4
5.14: -3.4
6.14: -2.4
8.14: -1.4